Bond strengths (calculated, isolated molecules, 298.15 K, ±0.5 kcal/mol):

C=Cc1n[nH]c(NC(C)=O)n1

bond: radicals formed | bond dissociation enthalpy (kcal/mol)
C-N: C=Cc1n[nH]c([NH])n1 + C[C]=O | 85.6
C-C: C=Cc1n[nH]c(N[C]=O)n1 + [CH3] | 92.0
N-H: C=CC1=N[N]C(NC(C)=O)=N1 + [H] | 96.8
C-H: [CH2]C(=O)Nc1nc(C=C)n[nH]1 + [H] | 97.9
N-H: C=Cc1n[nH]c([N]C(C)=O)n1 + [H] | 99.4
C-H: C=[C]c1n[nH]c(NC(C)=O)n1 + [H] | 111.9
C-H: [CH]=Cc1n[nH]c(NC(C)=O)n1 + [H] | 112.7
C-N: C=Cc1n[c][nH]n1 + CC([NH])=O | 121.7
C-C: [CH]=C + CC(=O)Nc1n[c]n[nH]1 | 124.8

N#CC=CC1CC1CCl

C-Cl: [CH2]C1CC1C=CC#N + [Cl] | 82.2
C-H: N#CC=C[C]1CC1CCl + [H] | 93.6
C-H: N#CC=CC1CC1[CH]Cl + [H] | 96.5
C-C: N#CC=CC1[CH]C1 + [CH2]Cl | 97.8
C-H: N#C[C]=CC1CC1CCl + [H] | 108.1
C-H: N#CC=CC1C[C]1CCl + [H] | 108.7
C-H: N#CC=[C]C1CC1CCl + [H] | 110.4
C-H: N#CC=CC1[CH]C1CCl + [H] | 110.8
C-C: [CH]=CC#N + ClCC1[CH]C1 | 115.3
C-C: [C]#N + [CH]=CC1CC1CCl | 135.1